**Electron affinities of radicals, computed (gas phase, 298.15 K, machine-learned potential, ±2 kJ/mol)**

radical: anion | electron affinity (kJ/mol)
CC(=O)[C](O)C=Cc1ccccc1: CC(=O)[C-](O)C=Cc1ccccc1 | 177.6
Nc1noc(CC=N[O])c1Cl: Nc1noc(CC=N[O-])c1Cl | 187.9
O=C[C](F)CO: O=C[C-](F)CO | 208.1
[NH]c1noc(CC=NO)c1Cl: [NH-]c1noc(CC=NO)c1Cl | 232.4
[CH2]C(=O)C(O)C=Cc1ccccc1: [CH2-]C(=O)C(O)C=Cc1ccccc1 | 237.2
[O]CC(F)C=O: O=CC(F)C[O-] | 251.1
CC(=O)C([O])C=Cc1ccccc1: CC(=O)C([O-])C=Cc1ccccc1 | 258.2